# Computed isomers (isolated molecules, 298.15 K, machine-learned potential, ±0.2 kcal/mol)

## C5H7NO4

isomer: enthalpy above the lowest of these (kcal/mol)
CC(=O)O[C@@H]1C[C@H]1[N+](=O)[O-]: 0.0
CC(=O)O[C@@H]1C[C@@H]1[N+](=O)[O-]: 2.1

## C7H8N2O2

O/N=C\c1nc2c(o1)CCC2: 0.0
O/N=C/c1nc2c(o1)CCC2: 0.8

## C7H9F3S

C=C[C@@H](C)S/C=C\C(F)(F)F: 1.8
C=C[C@@H](C)S/C=C/C(F)(F)F: 0.0